Computed conformers (gas phase, atoms numbered as in the SMILES, hydrogens last, ±0.004 eV):

C[C@]1(NO)CCC[C@@H]2NCC[C@@]21S(N)(=O)=O:

conformer	shape	energy above the lowest (eV)
1	C1-C2-N3-O4 -169°; C2-N3-O4-H21 -103°; C11-C12-S13-N14 -84°; C12-S13-N14-H34 -85°; C1 on C2 equatorial; N3 on C2 axial; N9 on C8 equatorial; C11 on C12 axial; S13 on C12 equatorial; hydrogen bond O4-H···O15 1.91 Å	0.000
2	C1-C2-N3-O4 50°; C2-N3-O4-H21 101°; C11-C12-S13-N14 -177°; C12-S13-N14-H34 86°; hydrogen bond O4-H···O16 1.86 Å; hydrogen bond N9-H···O15 2.25 Å	0.049
3	C1-C2-N3-O4 -66°; C2-N3-O4-H21 -119°; C11-C12-S13-N14 160°; C12-S13-N14-H34 48°; hydrogen bond N3-H···O16 2.27 Å	0.136
4	C1-C2-N3-O4 50°; C2-N3-O4-H21 103°; C11-C12-S13-N14 -173°; C12-S13-N14-H34 88°; hydrogen bond O4-H···O16 1.89 Å	0.147
5	C1-C2-N3-O4 38°; C2-N3-O4-H21 107°; C11-C12-S13-N14 38°; C12-S13-N14-H34 74°; C1 on C2 equatorial; N3 on C2 axial; N9 on C8 equatorial; C11 on C12 axial; S13 on C12 equatorial; hydrogen bond O4-H···O16 2.03 Å	0.189

CC(C)(Cl)c1cncc(C#COC(=O)c2cc(B(O)O)co2)c1:

conformer	shape	energy above the lowest (eV)
1	C1-C2-C5-C6 -12°; C11-O12-C13-O14 0°; O12-C13-C15-C16 -178°; C16-C17-B18-O19 -177°; C17-B18-O19-H33 -179°	0.000
2	C1-C2-C5-C6 -10°; C11-O12-C13-O14 -1°; O12-C13-C15-C16 -1°; C16-C17-B18-O19 0°; C17-B18-O19-H33 0°	0.003
3	C1-C2-C5-C6 -61°; C11-O12-C13-O14 1°; O12-C13-C15-C16 0°; C16-C17-B18-O19 179°; C17-B18-O19-H33 180°	0.012
4	C1-C2-C5-C6 11°; C11-O12-C13-O14 0°; O12-C13-C15-C16 -2°; C16-C17-B18-O19 -2°; C17-B18-O19-H33 180°	0.019
5	C1-C2-C5-C6 -13°; C11-O12-C13-O14 1°; O12-C13-C15-C16 179°; C16-C17-B18-O19 0°; C17-B18-O19-H33 180°	0.086